# Heats of reaction, calculated (gas phase, 298.15 K, ±0.4 to 1.2 kcal/mol)

| reaction | type | heat of reaction (kcal/mol) | Gibbs energy of reaction (kcal/mol) |
| --- | --- | --- | --- |
| COC(=O)c1cc(N)n[nH]1 + ClCl -> Nc1cc(C(=O)OCCl)[nH]n1 + Cl | chlorination of a saturated carbon | -27.8 | -27.1 |
| C=CC(=O)OC[SiH3] + Br -> CC(Br)C(=O)OC[SiH3] | addition of hydrogen bromide to the C=C bond | -15.3 | -4.6 |
| Clc1ccon1 + O[N+](=O)[O-] -> O=[N+]([O-])c1conc1Cl + O | nitration of the aromatic ring with nitric acid | -20.1 | -18.9 |
| O=C(O)c1cnc(C(=O)O)cn1 + C -> Cc1cnc(C(=O)O)cn1 + O=CO | exchange of groups with methane | 4.5 | 1.4 |
| C=C=CC(=C)C + [H][H] -> C=C=CC(C)C | hydrogenation of the C=C bond | -24.8 | -16.2 |
| O=C(Cc1ccco1)OP(=O)(O)O + O[N+](=O)[O-] -> O=C(Cc1ccc([N+](=O)[O-])o1)OP(=O)(O)O + O | nitration of the aromatic ring with nitric acid | -24.6 | -22.8 |
| CC(=O)Oc1cc(C2CC2)oc1C(C)(C)C + [H][H] -> CCCc1cc(OC(C)=O)c(C(C)(C)C)o1 | opening of the three-membered ring with hydrogen | -36.3 | -28.4 |
| C=CCC(C(C)=O)P(C(F)F)N(C(N)=O)C(=O)c1nnn[nH]1 + C#N -> C=CCC(P(C(F)F)N(C(N)=O)C(=O)c1nnn[nH]1)C(C)(O)C#N | addition of hydrogen cyanide to the carbonyl group | -1.8 | 10.0 |
| COc1ccc(CC(=O)CC(O)C2CO2)cc1 + CO -> COc1ccc(CC(O)(CC(O)C2CO2)OC)cc1 | addition of methanol to the carbonyl group | -8.3 | 5.4 |
| CS(=O)(=O)c1ncc(Cc2ccccc2)cn1 + ClCl -> CS(=O)(=O)c1ncc(C(Cl)c2ccccc2)cn1 + Cl | chlorination of a saturated carbon | -26.6 | -26.0 |
| O=c1ccn(O)cc1 + O[N+](=O)[O-] -> O=c1ccn(O)c([N+](=O)[O-])c1 + O | nitration of the aromatic ring with nitric acid | -22.8 | -21.1 |
| Nc1cnccc1C(=O)O + ClCl -> Nc1cncc(Cl)c1C(=O)O + Cl | chlorination of the aromatic ring | -22.5 | -21.9 |